# Tautomeric equilibria (calculated, gas phase, 298.15 K, machine-learned potential, ±0.5 kcal/mol)

tautomer A,tautomer B,ΔH (A to B) (kcal/mol),ΔG (A to B) (kcal/mol)
C=C(O)Oc1cc(N(C)C)on1,CC(=O)Oc1cc(N(C)C)on1,-21.9,-22.8